## Computed geometry and vibrations (gas phase, Å, at the energy minimum)

### CCC[C@H](C=O)Cc1ccccc1, C12H16O

29
CCC[C@H](C=O)Cc1ccccc1 C12H16O
H -1.599 -0.022 -1.549
C 1.851 -0.364 -1.276
O -0.176 2.244 -2.999
H 1.098 0.907 1.759
H -0.366 0.369 -3.689
H 0.236 -1.456 -2.171
H 2.029 0.261 -0.400
H 2.543 -2.194 -0.353
H 2.101 0.249 -2.146
C -2.203 0.398 1.250
C -0.237 -0.016 3.162
H -3.547 -0.508 2.653
C -0.590 0.407 -1.490
C 0.081 0.589 1.949
H 0.533 -0.170 3.904
C 2.767 -1.579 -1.225
C -0.361 1.064 -2.827
C -1.542 -0.418 3.419
C -0.895 0.802 0.977
H 3.814 -1.287 -1.169
H -1.792 -0.887 4.360
H -2.977 0.566 0.511
H -1.260 2.223 -0.581
H 0.429 1.891 -0.306
C 0.383 -0.768 -1.332
C -0.555 1.424 -0.349
H 2.637 -2.200 -2.111
H 0.122 -1.322 -0.429
C -2.527 -0.206 2.459

Vibrational wavenumbers, cm⁻¹: 21, 44, 68, 87, 92, 125, 192, 194, 239, 254, 316, 357, 375, 411, 496, 536, 561, 629, 676, 712, 739, 750, 815, 851, 858, 862, 889, 906, 934, 987, 1003, 1004, 1016, 1019, 1050, 1063, 1084, 1116, 1127, 1170, 1175, 1199, 1217, 1233, 1263, 1291, 1319, 1332, 1338, 1344, 1362, 1398, 1406, 1418, 1422, 1486, 1490, 1495, 1499, 1508, 1516, 1534, 1632, 1655, 1778, 2900, 2997, 3022, 3031, 3035, 3060, 3068, 3083, 3106, 3110, 3118, 3164, 3171, 3186, 3194, 3207
Zero-point energy: 6.843 eV
Entropy at 298.15 K (vibrations below 60 cm^-1 counted as 60): 479.6 J/(mol K)
Rotational constants (GHz): 1.147, 0.496, 0.391

### CCC[C@H](C=O)OC, C6H12O2

20
CCC[C@H](C=O)OC C6H12O2
C 1.846 0.705 1.121
H 0.861 -2.481 0.274
O 1.049 -0.657 -0.689
H 2.479 -1.754 0.359
H -3.281 -0.267 -0.675
H -1.919 -1.016 0.141
C -0.208 1.280 -0.116
H 0.422 1.916 -0.742
C 0.639 0.129 0.408
C 1.599 -1.892 -0.277
H -2.666 0.428 0.823
H -0.522 1.876 0.744
C -1.425 0.821 -0.912
C -2.375 -0.058 -0.109
H -1.957 1.709 -1.257
H 2.717 0.887 0.463
H 1.893 -2.429 -1.174
O 1.867 0.986 2.293
H 0.071 -0.471 1.126
H -1.090 0.287 -1.800

Vibrational wavenumbers, cm⁻¹: 49, 65, 101, 126, 179, 220, 246, 263, 306, 379, 449, 504, 572, 750, 855, 866, 950, 984, 1026, 1076, 1102, 1138, 1150, 1174, 1189, 1230, 1271, 1289, 1326, 1353, 1384, 1399, 1404, 1422, 1480, 1486, 1497, 1504, 1508, 1514, 1516, 1783, 2916, 2999, 3022, 3034, 3037, 3050, 3059, 3081, 3094, 3115, 3118, 3146
Zero-point energy: 4.758 eV
Entropy at 298.15 K (vibrations below 60 cm^-1 counted as 60): 409.3 J/(mol K)
Rotational constants (GHz): 2.475, 1.408, 1.058

### CCC[C@H](C=O)[S@](C)=O, C6H12O2S

21
CCC[C@H](C=O)[S@](C)=O C6H12O2S
C 0.427 -1.495 -0.541
H -0.607 -1.721 -2.949
H 1.512 -1.315 -0.612
C -0.424 -0.258 -0.440
H 0.833 -0.642 1.985
C 0.186 0.776 0.498
H -0.402 1.695 0.449
H 0.909 0.963 3.891
H -1.434 -0.531 -3.992
O 0.819 0.690 -2.609
C 0.870 1.321 2.864
C 0.253 0.283 1.939
H -1.439 -0.538 -0.150
S -0.561 0.520 -2.096
H 1.187 1.026 0.138
H 0.291 2.244 2.851
H 1.886 1.562 2.552
O -0.026 -2.615 -0.571
C -1.284 -0.870 -2.970
H -2.239 -1.125 -2.514
H -0.754 0.030 2.279

Vibrational wavenumbers, cm⁻¹: 40, 74, 83, 88, 121, 198, 220, 246, 249, 263, 308, 357, 378, 465, 566, 685, 701, 744, 857, 913, 949, 971, 984, 1010, 1060, 1087, 1120, 1132, 1160, 1198, 1246, 1313, 1332, 1342, 1350, 1404, 1415, 1421, 1450, 1472, 1494, 1502, 1509, 1517, 1762, 2969, 3025, 3035, 3039, 3049, 3058, 3071, 3086, 3113, 3123, 3155, 3164
Zero-point energy: 4.751 eV
Entropy at 298.15 K (vibrations below 60 cm^-1 counted as 60): 444.7 J/(mol K)
Rotational constants (GHz): 2.082, 0.829, 0.671